## Calculated bond lengths and angles (isolated molecules, atoms numbered as in the SMILES, hydrogens last)

### CC(=O)O[C@H](CCO)c1ccncc1

| bond | length (Å) |
| --- | --- |
| C1-C2 | 1.498 |
| C2=O3 | 1.208 |
| C2-O4 | 1.341 |
| O4-C5 | 1.444 |
| C5-C6 | 1.522 |
| C6-C7 | 1.522 |
| C7-O8 | 1.412 |
| C5-C9 | 1.503 |
| C9:C10 | 1.391 |
| C10:C11 | 1.388 |
| C11:N12 | 1.336 |
| N12:C13 | 1.335 |
| C13:C14 | 1.390 |
| C14:C9 | 1.390 |

| angle | value (degrees) |
| --- | --- |
| C1-C2-O3 | 124.8 |
| C1-C2-O4 | 111.0 |
| O3-C2-O4 | 124.2 |
| C2-O4-C5 | 117.4 |
| O4-C5-C6 | 109.7 |
| O4-C5-C9 | 107.9 |
| C6-C5-C9 | 111.4 |
| C5-C6-C7 | 113.7 |
| C6-C7-O8 | 112.4 |
| C5-C9-C10 | 119.5 |
| C5-C9-C14 | 122.7 |
| C10-C9-C14 | 117.7 |
| C9-C10-C11 | 119.1 |
| C10-C11-N12 | 123.8 |

### CC(=O)O[C@H](CCc1ccccc1)B(O)O

| bond | length (Å) |
| --- | --- |
| C1-C2 | 1.499 |
| C2=O3 | 1.214 |
| C2-O4 | 1.329 |
| O4-C5 | 1.469 |
| C5-C6 | 1.515 |
| C6-C7 | 1.533 |
| C7-C8 | 1.504 |
| C8:C9 | 1.396 |
| C9:C10 | 1.390 |
| C10:C11 | 1.392 |
| C11:C12 | 1.389 |
| C12:C13 | 1.392 |
| C5-B14 | 1.599 |
| B14-O15 | 1.353 |
| B14-O16 | 1.361 |
| C13:C8 | 1.394 |

| angle | value (degrees) |
| --- | --- |
| C1-C2-O3 | 123.8 |
| C1-C2-O4 | 112.0 |
| O3-C2-O4 | 124.2 |
| C2-O4-C5 | 117.8 |
| O4-C5-C6 | 105.7 |
| O4-C5-B14 | 111.7 |
| C6-C5-B14 | 114.3 |
| C5-C6-C7 | 113.9 |
| C6-C7-C8 | 112.4 |
| C7-C8-C9 | 120.5 |
| C7-C8-C13 | 121.0 |
| C9-C8-C13 | 118.4 |
| C8-C9-C10 | 120.9 |
| C9-C10-C11 | 120.1 |